**Enthalpies of homolysis (computed, gas phase, 298.15 K, some bonds left out, machine-learned potential, ±2 kJ/mol)**

**CC(=O)Oc1c(N)cccc1C#N**

bond: radicals formed; enthalpy of homolysis (kJ/mol)
- C-O: C[C]=O + N#Cc1cccc(N)c1[O]; 283
- N-H: CC(=O)Oc1c([NH])cccc1C#N + [H]; 388
- C-C: [CH3] + N#Cc1cccc(N)c1O[C]=O; 399
- C-H: [CH2]C(=O)Oc1c(N)cccc1C#N + [H]; 413
- C-O: CC([O])=O + N#Cc1[c]c(N)ccc1; 427
- C-N: CC(=O)Oc1[c]cccc1C#N + [NH2]; 450
- C-H: CC(=O)Oc1c(N)[c]ccc1C#N + [H]; 475
- C-H: CC(=O)Oc1c(N)c[c]cc1C#N + [H]; 476
- C-H: CC(=O)Oc1c(C#N)[c]ccc1N + [H]; 484
- C-C: CC(=O)Oc1[c]cccc1N + [C]#N; 565

**CC(=O)OC1CCN(F)C1**

- F-N: CC(=O)OC1CC[N]C1 + [F]; 288
- C-O: CC([O])=O + FN1C[CH]CC1; 369
- C-C: [CH3] + O=[C]OC1CCN(F)C1; 396
- C-H: [CH2]C(=O)OC1CCN(F)C1 + [H]; 412
- C-H: CC(=O)O[C]1CCN(F)C1 + [H]; 413
- C-O: C[C]=O + [O]C1CCN(F)C1; 416
- C-H: CC(=O)OC1[CH]CN(F)C1 + [H]; 418

**O=[N+]([O-])c1ccc(-c2ccco2)s1**

- C-N: O=[N+][O-] + [c]1ccc(-c2ccco2)s1; 314
- C-H: O=[N+]([O-])c1c[c]c(-c2ccco2)s1 + [H]; 487
- C-H: O=[N+]([O-])c1[c]cc(-c2ccco2)s1 + [H]; 496
- C-H: O=[N+]([O-])c1ccc(-c2[c]cco2)s1 + [H]; 504
- C-H: O=[N+]([O-])c1ccc(-c2cc[c]o2)s1 + [H]; 504
- C-H: O=[N+]([O-])c1ccc(-c2c[c]co2)s1 + [H]; 504
- C-C: O=[N+]([O-])c1cc[c]s1 + [c]1ccco1; 553